Relaxed molecules: computed positions (Å); atoms in the order of the SMILES, hydrogens last

# COC(Br)(CB(O)O)OC

20
COC(Br)(CB(O)O)OC
C 1.750 0.764 -1.107
O 1.172 -0.217 -0.252
C 0.246 0.222 0.654
Br 1.238 1.369 2.058
C -0.872 1.072 0.098
B -1.705 0.307 -1.017
O -2.110 -0.983 -0.877
O -2.039 0.991 -2.144
O -0.288 -0.856 1.298
C 0.643 -1.840 1.760
H 2.527 0.251 -1.660
H 2.185 1.569 -0.515
H 1.010 1.165 -1.799
H -0.474 2.010 -0.279
H -1.526 1.321 0.935
H -1.762 -1.356 -0.061
H -2.567 0.457 -2.742
H 1.413 -1.361 2.363
H 1.096 -2.361 0.921
H 0.064 -2.525 2.367

# CC(=O)N[C@@H]1C(=O)N[C@H]1S

Double bonds: C2=O3, C6=O7

18
CC(=O)N[C@@H]1C(=O)N[C@H]1S
C -1.947 2.027 -0.858
C -1.043 1.179 -0.003
O -1.273 0.947 1.172
N 0.047 0.646 -0.618
C 0.984 -0.116 0.151
C 1.905 -0.997 -0.708
O 2.643 -0.799 -1.635
N 1.493 -2.121 -0.048
C 0.471 -1.453 0.750
S 0.692 -1.708 2.522
H -2.129 2.964 -0.339
H -2.901 1.516 -0.966
H -1.535 2.229 -1.843
H 0.275 0.881 -1.568
H 1.503 0.483 0.898
H 1.683 -3.095 -0.214
H -0.548 -1.687 0.451
H -0.318 -0.895 2.857

# C#CC[C@@H]1C(=O)NC(=O)[C@@H]1COC

Double bonds: C5=O6, C8=O9
Triple bond: C1#C2

24
C#CC[C@@H]1C(=O)NC(=O)[C@@H]1COC
C -2.213 -1.792 -2.272
C -2.053 -0.974 -1.403
C -1.829 -0.010 -0.326
C -0.988 -0.610 0.796
C -0.898 0.314 2.000
O -1.756 1.039 2.435
N 0.356 0.131 2.554
C 1.220 -0.608 1.769
O 2.363 -0.871 2.044
C 0.475 -0.975 0.490
C 1.110 -0.197 -0.649
O 1.033 1.175 -0.328
C 1.669 1.975 -1.302
H -2.370 -2.506 -3.043
H -2.784 0.305 0.094
H -1.340 0.881 -0.717
H -1.498 -1.505 1.160
H 0.654 0.598 3.396
H 0.606 -2.037 0.293
H 2.156 -0.505 -0.751
H 0.590 -0.404 -1.590
H 1.557 3.010 -0.993
H 2.732 1.730 -1.373
H 1.208 1.838 -2.284

# CC(C)[C@@H](C=O)/C=C/Cc1ccccc1

Double bonds: C5=O6, C7=C8
Aromatic bonds: C10:C11, C10:C15, C11:C12, C12:C13, C13:C14, C14:C15

33
CC(C)[C@@H](C=O)/C=C/Cc1ccccc1
C -0.726 -1.487 2.266
C -0.412 -2.363 1.060
C -0.211 -3.810 1.495
C 0.821 -1.847 0.314
C 1.046 -2.553 -1.010
O 0.217 -3.202 -1.597
C 0.746 -0.382 -0.020
C 1.715 0.496 0.236
C 1.677 1.965 -0.095
C 0.389 2.419 -0.721
C -0.712 2.733 0.077
C -1.922 3.105 -0.495
C -2.047 3.171 -1.879
C -0.957 2.863 -2.683
C 0.252 2.488 -2.105
H -1.576 -1.890 2.816
H -0.962 -0.464 1.975
H 0.127 -1.451 2.947
H -1.253 -2.325 0.362
H 0.633 -3.883 2.186
H -1.096 -4.179 2.013
H -0.021 -4.463 0.646
H 1.719 -2.014 0.922
H 2.046 -2.387 -1.453
H -0.162 -0.056 -0.520
H 2.615 0.150 0.736
H 1.859 2.530 0.823
H 2.512 2.196 -0.761
H -0.618 2.680 1.155
H -2.766 3.346 0.137
H -2.987 3.462 -2.326
H -1.046 2.913 -3.760
H 1.098 2.243 -2.734

# C=C(CO/C=C/[N+](=O)[O-])C(N)=O

Double bonds: C1=C2, C5=C6, N7=O8, C10=O12

20
C=C(CO/C=C/[N+](=O)[O-])C(N)=O
C 2.264 -0.765 -0.593
C 1.349 -0.639 0.368
C 0.023 0.027 0.171
O -0.111 0.406 -1.194
C -1.254 1.001 -1.530
C -2.273 1.287 -0.711
N -3.437 1.938 -1.265
O -3.468 2.196 -2.461
O -4.334 2.192 -0.472
C 1.553 -1.088 1.779
N 2.537 -1.999 2.006
O 0.864 -0.629 2.673
H 3.231 -1.204 -0.396
H 2.071 -0.402 -1.590
H -0.050 0.906 0.814
H -0.788 -0.653 0.444
H -1.308 1.252 -2.579
H -2.351 1.103 0.344
H 2.591 -2.370 2.937
H 2.892 -2.558 1.254

# FC(F)(F)O[C@@H]1N[C@@H]1Br

12
FC(F)(F)O[C@@H]1N[C@@H]1Br
F 1.822 1.786 -0.080
C 0.987 1.243 0.810
F 0.750 2.128 1.756
F 1.616 0.197 1.342
O -0.194 0.905 0.252
C -0.116 -0.092 -0.736
N -1.384 -0.540 -1.248
C -0.611 -1.443 -0.404
Br -1.183 -1.822 1.370
H 0.676 0.074 -1.454
H -2.142 -0.113 -0.726
H -0.222 -2.326 -0.883